# Isomers (calculated, gas phase, 298.15 K, from a machine-learned potential, ±0.7 kcal/mol)

## C11H18O

isomer: enthalpy above the lowest of these (kcal/mol)
CC(=O)C[C@@H]1CC[C@H]1C1CCC1: 29.1
C=CC(C=C)C[C@@H](C=C)COC: 52.8
C1C[C@@H](C2CC2)O[C@@H](C2CC2)C1: 37.2
C=C[C@@H]1C[C@H](C)CC[C@H]1C(C)=O: 0.0
C=CC[C@@H](C=C)C[C@H](C=C)CO: 41.7
C=CC/C=C/OCC(=C)C(C)C: 44.6

## C17H24N2S2

CCC[C@@H]1CSCCCC[C@@H]1Cc1cncc2cnsc12: 3.0
c1cncc(NC[C@@H]2C[C@@H]3CSC[C@@H]3[C@H]3CCS[C@@H]3C2)c1: 0.0